**Proton affinities (calculated, gas phase, 298.15 K, ±0.5 kcal/mol)**

CC(=O)OC1COC(N(C)C)C1

ion formed: atom, proton affinity (kcal/mol)
CC(=O)OC1COC([NH+](C)C)C1: N, 236.2
CC(=[OH+])OC1COC(N(C)C)C1: O, 210.8

CC(=O)OC1COC(N)C1

CC(=O)OC1COC([NH3+])C1: N, 224.8
CC(=[OH+])OC1COC(N)C1: O, 198.2